**Calculated bonds broken and formed (gas phase, 298.15 K, bond dissociation enthalpies in kJ/mol, ±3 kJ/mol)**

COCC=Cc1cccc(Cc2ccccc2)c1 + water (O) -> Oc1cccc(Cc2ccccc2)c1 + C=CCOC
Broken: C-C in COCC=Cc1cccc(Cc2ccccc2)c1 490.3, O-H in water (O) 496.4
Formed: C-O in Oc1cccc(Cc2ccccc2)c1 466.7, C-H in C=CCOC 465.5
ΔH = 986.7 - 932.2 = 54.5 kJ/mol

COCC=Cc1cccc(N(C)C)c1 + hydrogen bromide (Br) -> COCC=Cc1cccc(Br)c1 + dimethylamine (CNC)
Broken: C-N in COCC=Cc1cccc(N(C)C)c1 395.4, Br-H in hydrogen bromide (Br) 364.7
Formed: C-Br in COCC=Cc1cccc(Br)c1 344.0, N-H in dimethylamine (CNC) 392.6
ΔH = 760.1 - 736.6 = 23.5 kJ/mol